Conformers of O=C(Cc1cccs1)OCCO, calculated (isolated molecules, atoms numbered as in the SMILES, hydrogens last, from a machine-learned potential, ±0.4 kJ/mol):

| conformer | shape | energy above the lowest (kJ/mol) |
| --- | --- | --- |
| 1 | O1-C2-C3-C4 99°; C2-C3-C4-C5 -102°; O1-C2-O9-C10 -7°; C2-O9-C10-C11 -84°; O9-C10-C11-O12 -62° | 0.0 |
| 2 | O1-C2-C3-C4 95°; C2-C3-C4-C5 -94°; O1-C2-O9-C10 0°; C2-O9-C10-C11 -68°; O9-C10-C11-O12 96°; hydrogen bond O12-H···O1 1.93 Å | 4.6 |
| 3 | O1-C2-C3-C4 -102°; C2-C3-C4-C5 80°; O1-C2-O9-C10 7°; C2-O9-C10-C11 -74°; O9-C10-C11-O12 92°; hydrogen bond O12-H···O1 1.92 Å | 5.2 |
| 4 | O1-C2-C3-C4 -105°; C2-C3-C4-C5 98°; O1-C2-O9-C10 3°; C2-O9-C10-C11 172°; O9-C10-C11-O12 63° | 5.6 |
| 5 | O1-C2-C3-C4 -5°; C2-C3-C4-C5 102°; O1-C2-O9-C10 5°; C2-O9-C10-C11 -74°; O9-C10-C11-O12 92°; hydrogen bond O12-H···O1 1.92 Å | 6.9 |